Calculated dissociation curves (gas phase, molecules kept rigid in the shapes that they have in contact, zero with the same shapes far apart, machine-learned potential, ±0.1 kcal/mol)

c1cc[nH+]cc1 (pyridinium) and Oc1ccccn1 (2-hydroxypyridine), H···N

{"distance_angstrom": 1.24, "interaction_energy_kcal_per_mol": -9.3}
{"distance_angstrom": 1.44, "interaction_energy_kcal_per_mol": -19.8}
{"distance_angstrom": 1.64, "interaction_energy_kcal_per_mol": -22.0}
{"distance_angstrom": 1.84, "interaction_energy_kcal_per_mol": -20.8}
{"distance_angstrom": 2.04, "interaction_energy_kcal_per_mol": -18.3}
{"distance_angstrom": 2.34, "interaction_energy_kcal_per_mol": -14.3}
{"distance_angstrom": 2.64, "interaction_energy_kcal_per_mol": -10.8}
{"distance_angstrom": 3.14, "interaction_energy_kcal_per_mol": -6.9}
{"distance_angstrom": 3.64, "interaction_energy_kcal_per_mol": -4.5}
{"distance_angstrom": 4.64, "interaction_energy_kcal_per_mol": -2.3}
{"distance_angstrom": 5.64, "interaction_energy_kcal_per_mol": -1.3}
{"distance_angstrom": 7.64, "interaction_energy_kcal_per_mol": -0.7}

OC=O and C1CCCC1 (cyclopentane), H···C

{"distance_angstrom": 1.98, "interaction_energy_kcal_per_mol": -0.8}
{"distance_angstrom": 2.18, "interaction_energy_kcal_per_mol": -2.4}
{"distance_angstrom": 2.38, "interaction_energy_kcal_per_mol": -2.7}
{"distance_angstrom": 2.58, "interaction_energy_kcal_per_mol": -2.5}
{"distance_angstrom": 2.78, "interaction_energy_kcal_per_mol": -2.2}
{"distance_angstrom": 3.08, "interaction_energy_kcal_per_mol": -1.6}
{"distance_angstrom": 3.38, "interaction_energy_kcal_per_mol": -1.1}
{"distance_angstrom": 3.88, "interaction_energy_kcal_per_mol": -0.6}
{"distance_angstrom": 4.38, "interaction_energy_kcal_per_mol": -0.4}
{"distance_angstrom": 5.38, "interaction_energy_kcal_per_mol": -0.1}
{"distance_angstrom": 6.38, "interaction_energy_kcal_per_mol": -0.1}
{"distance_angstrom": 8.38, "interaction_energy_kcal_per_mol": 0.0}

CC(=S)[C@@H]1CO1 and COC (dimethyl ether), C···O

{"distance_angstrom": 2.92, "interaction_energy_kcal_per_mol": -2.4}
{"distance_angstrom": 3.12, "interaction_energy_kcal_per_mol": -4.4}
{"distance_angstrom": 3.32, "interaction_energy_kcal_per_mol": -4.9}
{"distance_angstrom": 3.52, "interaction_energy_kcal_per_mol": -4.6}
{"distance_angstrom": 3.72, "interaction_energy_kcal_per_mol": -4.1}
{"distance_angstrom": 4.02, "interaction_energy_kcal_per_mol": -3.3}
{"distance_angstrom": 4.32, "interaction_energy_kcal_per_mol": -2.5}
{"distance_angstrom": 4.82, "interaction_energy_kcal_per_mol": -1.6}
{"distance_angstrom": 5.32, "interaction_energy_kcal_per_mol": -1.0}
{"distance_angstrom": 6.32, "interaction_energy_kcal_per_mol": -0.5}
{"distance_angstrom": 7.32, "interaction_energy_kcal_per_mol": -0.2}
{"distance_angstrom": 9.32, "interaction_energy_kcal_per_mol": -0.1}

C[O-] (methoxide) and N#Cc1ccccc1 (benzonitrile), O···H

{"distance_angstrom": 1.28, "interaction_energy_kcal_per_mol": -13.7}
{"distance_angstrom": 1.48, "interaction_energy_kcal_per_mol": -21.4}
{"distance_angstrom": 1.68, "interaction_energy_kcal_per_mol": -23.2}
{"distance_angstrom": 1.88, "interaction_energy_kcal_per_mol": -22.2}
{"distance_angstrom": 2.08, "interaction_energy_kcal_per_mol": -20.2}
{"distance_angstrom": 2.38, "interaction_energy_kcal_per_mol": -17.0}
{"distance_angstrom": 2.68, "interaction_energy_kcal_per_mol": -14.1}
{"distance_angstrom": 3.18, "interaction_energy_kcal_per_mol": -10.5}
{"distance_angstrom": 3.68, "interaction_energy_kcal_per_mol": -8.1}
{"distance_angstrom": 4.68, "interaction_energy_kcal_per_mol": -5.3}
{"distance_angstrom": 5.68, "interaction_energy_kcal_per_mol": -3.7}
{"distance_angstrom": 7.68, "interaction_energy_kcal_per_mol": -2.2}